**Calculated enthalpies of isomers (isolated molecules, 298.15 K)**

C7H10F3N (±0.9 kJ/mol)

isomer	ΔH relative to the lowest isomer listed (kJ/mol)
C/N=C(\CC1CC1)C(F)(F)F	0.0
C/N=C(/CC1CC1)C(F)(F)F	5.2

C7H11N (±1.5 kJ/mol)

isomer	ΔH relative to the lowest isomer listed (kJ/mol)
C/C=C/C=C/C=C/N	0.0
C=C/C=C/C=C/CN	32.2

C13H21N3O3Si (±1.3 kJ/mol)

isomer	ΔH relative to the lowest isomer listed (kJ/mol)
CC(=O)N[C@@](C)(c1ccncn1)[C@H](C(=O)O)[Si](C)(C)C	0.0
CC(=O)N[C@@](C)(c1ccncn1)[C@@H](C(=O)O)[Si](C)(C)C	3.3

C5H4N2O4 (±2 kJ/mol)

isomer	ΔH relative to the lowest isomer listed (kJ/mol)
CC(=O)c1noc(C(=O)O)n1	0.0
O=C(O)c1ccc([N+](=O)[O-])[nH]1	107.2
N#CC(=O)CCC(=O)[N+](=O)[O-]	247.2
N#C[C@@H](O)/C=C/C(=O)[N+](=O)[O-]	302.5
C#CCC(=O)O/N=C/[N+](=O)[O-]	528.5

C5H7F2NO2 (±1.9 kJ/mol)

isomer	ΔH relative to the lowest isomer listed (kJ/mol)
N/C(O)=C/C(=O)CC(F)F	0.0
NC(=O)CCC(=O)C(F)F	12.3
N=C(CCC(=O)O)C(F)F	21.7
COC(=O)C/N=C/C(F)F	115.8
COCC(=O)/N=C/C(F)F	178.4

C3H8ClP (±1 kJ/mol)

isomer	ΔH relative to the lowest isomer listed (kJ/mol)
CP(C)CCl	0.0
C[P@@H]CCCl	24.3
CC[P@@H]CCl	31.6

C9H11ClN4O2 (±1.1 kJ/mol)

isomer	ΔH relative to the lowest isomer listed (kJ/mol)
CC(=O)Nc1cnncc1C[C@@H](Cl)/C=N\O	0.0
CC(=O)Nc1cnncc1C[C@@H](Cl)/C=N/O	0.4

C11H15NOS3 (±1.1 kJ/mol)

isomer	ΔH relative to the lowest isomer listed (kJ/mol)
c1nsc2c1C[C@@H](SC[C@@H]1CCOC1)SC2	0.0
c1nsc2c1C[C@@H](SC[C@H]1CCOC1)SC2	0.8